# Electron affinities of radicals (calculated, isolated molecules, 298.15 K, from a machine-learned potential, ±0.5 kcal/mol)

radical: anion | electron affinity (kcal/mol)
Fc1cc([S])ccn1: Fc1cc([S-])ccn1 | 71.4